# Computed geometry (isolated molecules, Å, at the energy minimum)

## O=C(O)c1occc1/N=N\c1ccccc1NCc1ncno1, C14H11N5O4

34
O=C(O)c1occc1/N=N\c1ccccc1NCc1ncno1 C14H11N5O4
C -0.0762 -2.0409 -3.7097
H -1.5099 -1.2153 1.5275
C -1.0701 1.4909 2.6755
C 0.4490 -0.7603 1.2979
C -1.3171 3.3245 1.7241
H -1.8266 1.0416 0.0693
C -0.6847 -0.1979 -2.5908
C -0.5650 -1.5557 -2.4601
C -1.1270 0.8611 -1.6790
O -0.9272 2.0378 -1.8524
N -0.7817 3.6597 2.8588
C 0.0958 -0.9398 -4.4835
C 2.7103 0.0377 0.9748
H 0.4487 -0.8015 -5.4887
H -1.9522 -0.2238 3.5501
H -1.5619 4.0564 0.9743
O -1.7623 0.3438 -0.6251
C 0.5556 -1.4602 0.0812
N -0.5368 -2.3202 -0.2489
H 1.8155 -2.0224 -1.5511
O -0.6112 2.4219 3.5050
H 1.4819 0.5816 2.6339
C -0.9974 0.0513 3.1045
H 3.5402 0.6345 1.3251
C 1.5366 0.0091 1.7187
N -1.5259 1.9766 1.5625
H 3.7449 -0.6848 -0.7664
N -0.9968 -2.4084 -1.4059
H 0.1232 -3.0643 -3.9723
C 1.7408 -1.4382 -0.6452
C 2.8253 -0.6937 -0.2008
O -0.2731 0.1817 -3.8297
N -0.7184 -0.8600 2.0351
H -0.2463 -0.0231 3.8915

Rotational constants (GHz): 0.469, 0.210, 0.182

## O=C(O)c1ocnc1Br, C4H2BrNO3

11
O=C(O)c1ocnc1Br C4H2BrNO3
H -1.0647 -2.8664 -0.1716
N -1.1674 -1.1667 -1.4469
Br -0.8082 1.4515 -2.4404
C -0.6231 0.0778 -1.2203
C 0.0206 0.0854 -0.0208
H 1.6846 1.4107 2.2901
C -0.8340 -1.8401 -0.3937
O 0.9341 2.2304 0.2909
C 0.7594 1.1155 0.7064
O 1.2164 0.6681 1.8879
O -0.1179 -1.1661 0.5185

Rotational constants (GHz): 1.752, 0.934, 0.609

## O=C(O)c1onnc1/C=C(/c1ccc[nH]1)C(F)F, C10H7F2N3O3

25
O=C(O)c1onnc1/C=C(/c1ccc[nH]1)C(F)F C10H7F2N3O3
C 3.0316 -1.9387 -1.2551
N -3.0407 2.4481 1.2652
N -1.8493 2.0670 1.1503
C 1.7653 -0.4418 -0.1333
O -3.8769 1.5352 0.5978
C 1.1297 1.6007 1.1993
O -2.9653 -1.3869 -1.1765
H 4.8483 -1.4763 -0.0391
H 3.3574 -2.6899 -1.9522
H -0.7916 -0.7383 -0.4955
C 3.8143 -1.3343 -0.2957
C -1.7753 0.8936 0.4155
F 2.0137 2.3618 0.4993
H -5.2527 -1.2116 -1.2896
O -4.9697 -0.4477 -0.7701
C 0.7102 0.4181 0.3733
H 3.3450 0.1318 1.1433
N 3.0439 -0.4312 0.3696
C -3.0702 0.5966 0.0888
H 0.8912 -1.6065 -1.7759
F 1.8057 1.1626 2.3106
C 1.7408 -1.3776 -1.1558
H 0.3150 2.2310 1.5297
C -0.5825 0.1525 0.0798
C -3.6377 -0.5181 -0.6838

Rotational constants (GHz): 0.715, 0.249, 0.192

## O=C(O)c1onnc1/C=C(\c1ccc[nH]1)C(F)F, C10H7F2N3O3

25
O=C(O)c1onnc1/C=C(\c1ccc[nH]1)C(F)F C10H7F2N3O3
C 0.0420 -0.1420 0.9645
O 3.0582 -2.3533 3.4946
C -1.5829 1.3823 -3.3163
C -0.2762 0.9449 -3.3791
C 1.3519 -0.6819 0.6871
O 1.0176 -1.4040 3.5398
C -0.9261 0.7298 -1.2493
C 2.2030 -1.3447 1.5353
N 2.0311 -0.6282 -0.5168
H 1.0092 0.1808 -1.8809
N 3.1578 -1.1890 -0.4281
H -0.2280 -0.2316 2.0040
H -2.9737 1.4759 -1.5909
C -0.8899 0.4313 0.1642
F -2.0692 0.8022 2.2080
C -2.1721 0.8535 0.8581
C -1.9958 1.2496 -1.9775
H -2.1683 1.7489 -4.1404
H -2.4709 1.8647 0.5892
N 0.1070 0.5563 -2.1375
C 2.1677 -1.7649 2.9488
H 0.4041 0.8851 -4.2097
H 1.0710 -1.7104 4.4546
O 3.3162 -1.6654 0.8631
F -3.1835 0.0103 0.5152

Rotational constants (GHz): 0.643, 0.283, 0.201

## O=C(O)c1onnc1/C=C\C1CCOCC1, C10H12N2O4

28
O=C(O)c1onnc1/C=C\C1CCOCC1 C10H12N2O4
H -0.4047 1.2902 -1.0543
H -1.3686 -0.3298 -2.5135
C 0.0571 -1.8955 -2.2556
C -0.7328 -0.7176 -1.7153
O -1.5387 0.9410 5.2887
C -0.8458 0.6402 1.7062
C 1.8660 -0.5583 -2.8795
H 0.6788 1.1854 -3.1865
C -1.3342 0.8406 2.9666
H 1.9125 -0.3648 -0.0618
H -1.0493 0.7746 6.1048
H 0.6560 -2.3549 -1.4578
H 1.0895 -0.1510 2.1123
C 0.4520 0.1452 1.2919
H 2.4974 -0.3409 -3.7383
H -0.6054 -2.6562 -2.6625
N -1.8770 1.0061 0.8551
C 0.9100 0.0371 0.0342
C -0.7134 0.6298 4.2831
C 0.2032 0.4062 -1.2399
H -1.3819 -1.0401 -0.9007
H 2.4973 -1.0159 -2.1064
C 1.2071 0.7094 -2.3588
O 0.9079 -1.5024 -3.3192
H 1.9726 1.4064 -2.0110
O -2.5861 1.3035 2.8861
N -2.8794 1.3895 1.5076
O 0.4100 0.2224 4.4244

Rotational constants (GHz): 1.334, 0.241, 0.221

## O=C(O)c1scc2c1N[C@@](O)(Br)[C@@H]2O[C@H]1CCc2nsnc2C1, C13H12BrN3O4S2

35
O=C(O)c1scc2c1N[C@@](O)(Br)[C@@H]2O[C@H]1CCc2nsnc2C1 C13H12BrN3O4S2
C -2.1432 3.0909 0.5432
O -0.9706 4.8472 1.4991
Br -0.6620 0.4301 3.7816
C -0.1248 -1.3472 -1.0439
N 3.6968 -2.9576 -1.0355
N -0.0482 2.0648 1.5639
C 0.1762 0.7159 2.0015
H -0.9624 -1.0752 1.4357
C -2.8616 0.8057 -0.1226
O 0.3327 -0.4232 -0.0543
C -0.6063 -0.1552 0.9758
H 0.4125 -1.8265 -3.0467
S 3.5368 -4.2515 -0.0609
H 2.5494 -0.3448 -1.4497
O 1.4948 0.3868 2.1431
H -3.4208 -0.0311 -0.5088
C 1.4736 -3.1622 -0.5010
C -2.0796 4.5199 0.7870
C -1.2611 2.1107 0.9139
H -1.0061 5.8043 1.6186
H -0.4275 -2.9198 0.4301
H -0.5037 -3.4493 -1.2374
H 1.7735 0.0446 1.2814
N 1.9279 -4.1998 0.1808
C -1.6702 0.8060 0.5372
C 0.0261 -2.7843 -0.5513
H 0.4851 -0.1052 -2.6805
C 2.2079 -1.2191 -2.0057
H 0.2323 2.8250 2.1629
S -3.4898 2.3921 -0.2972
H -1.1755 -1.1376 -1.2618
C 0.7103 -1.0967 -2.2908
H 2.7772 -1.2476 -2.9332
C 2.4874 -2.4474 -1.1982
O -2.8870 5.3371 0.4238

Rotational constants (GHz): 0.324, 0.107, 0.092